Distorted molecules, calculated forces (eV/Å, ±0.009) and positions (Å). Atoms in the order of the SMILES, hydrogens last

CS(=O)(=O)O/C=C\Cc1ccccc1:

Energy above the relaxed shape: 0.686 eV

26
forces, positions
C 0.021 -0.011 0.001 -1.341 1.700 -0.468
S -0.004 0.022 -0.022 -0.969 2.325 1.132
O -0.004 -0.005 0.000 0.048 3.307 1.042
O -0.014 -0.007 0.011 -2.188 2.579 1.821
O 0.007 -0.016 0.002 -0.253 1.067 1.812
C 0.028 -0.032 -0.001 -1.058 -0.002 2.195
C -0.021 0.055 0.018 -0.593 -1.238 2.048
C -0.042 -0.033 -0.038 0.747 -1.559 1.438
C -0.033 0.076 -0.423 0.860 -1.139 -0.010
C -0.817 -0.229 -2.326 0.013 -1.689 -0.975
C 6.899 4.565 7.687 0.025 -1.352 -2.393
C -1.827 -1.530 -0.662 1.048 -0.350 -2.692
C -0.323 -0.294 0.040 1.897 0.200 -1.739
C -0.006 -0.011 0.020 1.800 -0.192 -0.407
H 0.003 0.009 -0.003 -1.980 0.827 -0.359
H -0.016 0.000 0.006 -0.411 1.442 -0.968
H 0.002 0.005 -0.002 -1.866 2.493 -0.994
H -0.001 0.000 0.000 -2.008 0.271 2.628
H -0.001 -0.015 -0.003 -1.223 -2.037 2.412
H 0.002 -0.002 0.005 0.924 -2.631 1.518
H -0.006 -0.003 -0.017 1.534 -1.062 2.008
H -0.005 -0.061 0.251 -0.725 -2.424 -0.680
H -4.000 -2.643 -4.448 -0.556 -1.736 -3.041
H 0.183 0.174 -0.051 1.120 -0.046 -3.726
H -0.044 -0.027 -0.059 2.631 0.940 -2.027
H 0.019 0.013 0.013 2.449 0.254 0.335

C=C(F)/C=C\c1ccc(C(F)(F)F)cc1:

Energy above the relaxed shape: 0.169 eV

23
forces, positions
C 0.014 -0.019 0.000 -0.411 0.084 -4.407
C -0.019 0.019 -0.026 -0.344 0.258 -3.086
F 0.023 -0.010 0.011 0.695 -0.270 -2.417
C -0.022 0.013 -0.031 -1.293 1.023 -2.300
C 0.022 0.003 0.015 -1.375 1.185 -0.968
C -0.009 -0.031 0.005 -0.603 0.548 0.112
C 0.008 -0.022 -0.003 -0.323 -0.821 0.132
C -0.020 0.038 -0.031 0.365 -1.385 1.195
C 0.040 0.060 0.119 0.779 -0.585 2.256
C -0.005 -0.029 0.016 1.546 -1.215 3.379
F 0.008 0.019 -0.014 0.940 -2.322 3.832
F 0.006 -0.003 -0.002 2.775 -1.584 2.990
F 0.009 -0.018 0.018 1.695 -0.391 4.419
C 0.738 1.512 1.983 0.493 0.774 2.263
C 0.020 0.110 0.087 -0.206 1.329 1.199
H -0.011 0.010 0.012 0.344 -0.482 -4.929
H 0.001 -0.001 0.002 -1.231 0.514 -4.958
H 0.012 -0.016 0.016 -2.003 1.568 -2.909
H -0.009 0.007 0.005 -2.120 1.893 -0.625
H 0.001 0.001 0.001 -0.656 -1.448 -0.681
H 0.003 -0.010 0.004 0.573 -2.445 1.206
H -0.810 -1.618 -2.181 0.834 1.451 3.177
H 0.001 -0.019 -0.004 -0.440 2.385 1.207

CC(=O)N[C@H](Oc1ccccc1)c1ccccc1:

Energy above the relaxed shape: 0.290 eV

33
forces, positions
C 0.055 0.064 -0.148 3.607 0.155 -0.487
C -0.014 -0.652 1.211 2.171 0.227 -0.941
O -0.274 -0.288 0.543 1.855 0.707 -2.017
N -2.167 3.319 -6.454 1.284 -0.324 -0.003
C 0.664 -0.381 0.944 -0.159 -0.338 -0.340
O -0.095 0.041 -0.077 -0.881 0.292 0.693
C 0.000 -0.024 -0.005 -0.801 1.657 0.809
C 0.014 0.018 -0.024 -1.420 2.186 1.940
C -0.010 -0.022 0.006 -1.423 3.556 2.149
C 0.004 0.008 0.004 -0.807 4.408 1.235
C 0.010 -0.019 -0.011 -0.191 3.871 0.116
C -0.006 -0.004 0.002 -0.177 2.494 -0.111
C -0.094 0.010 -0.021 -0.643 -1.766 -0.445
C 0.025 -0.013 -0.038 -1.557 -2.315 0.448
C 0.017 0.012 0.007 -1.951 -3.644 0.307
C 0.002 -0.003 -0.013 -1.444 -4.421 -0.725
C -0.006 -0.038 0.001 -0.535 -3.868 -1.625
C 0.010 0.029 -0.020 -0.136 -2.548 -1.483
H 0.014 0.004 0.000 4.132 -0.563 -1.115
H 0.048 0.020 0.006 4.061 1.129 -0.641
H -0.009 -0.005 0.011 3.710 -0.137 0.554
H 1.549 -2.115 3.927 1.581 -0.735 0.770
H 0.310 0.011 0.087 -0.303 0.172 -1.293
H -0.007 -0.007 0.011 -1.894 1.510 2.637
H 0.003 0.002 -0.004 -1.908 3.959 3.027
H -0.003 0.011 0.002 -0.807 5.476 1.398
H -0.003 0.005 0.002 0.295 4.519 -0.601
H -0.008 0.009 0.019 0.318 2.106 -0.989
H -0.009 0.006 0.010 -1.958 -1.705 1.242
H -0.012 -0.005 0.006 -2.658 -4.067 1.005
H 0.001 0.005 0.001 -1.755 -5.451 -0.834
H -0.002 0.009 0.008 -0.142 -4.467 -2.435
H -0.007 -0.009 0.006 0.570 -2.113 -2.181

CCC(=O)CC(=O)C(C)C:

Energy above the relaxed shape: 2.137 eV

24
forces, positions
C 2.941 2.352 0.888 -2.045 2.794 -1.191
C -2.997 2.478 -4.483 -0.818 1.883 -1.455
C 2.146 0.784 8.260 0.004 1.547 -0.400
O 0.356 -1.940 -5.297 -0.117 2.030 0.823
C -0.080 2.763 1.377 1.099 0.486 -0.616
C -4.066 -7.246 0.424 0.481 -0.747 -0.349
O 2.019 2.693 1.375 -0.199 -1.429 -1.185
C -1.125 4.948 -1.373 0.523 -1.421 1.110
C 2.241 -0.177 0.770 1.881 -1.932 1.265
C 5.270 -3.624 0.548 -0.609 -2.360 1.362
H -0.234 -0.477 -0.516 -2.574 3.119 -2.067
H -0.611 -1.586 -0.511 -1.667 3.783 -0.722
H -1.308 -0.560 0.957 -2.635 2.321 -0.473
H 0.221 -0.993 0.162 -1.212 1.047 -2.013
H -0.034 -0.190 0.700 -0.210 2.354 -2.271
H 0.789 0.132 -3.195 1.406 0.485 -1.581
H 0.057 0.174 0.656 1.964 0.684 -0.012
H 0.490 -1.509 -0.275 0.361 -0.451 1.724
H 0.218 0.110 0.426 2.024 -2.293 2.276
H -0.111 0.065 -0.487 2.091 -2.812 0.663
H -0.794 -0.901 0.197 2.669 -1.146 1.068
H -4.169 1.816 -0.483 -1.483 -1.976 1.122
H -0.856 0.342 -0.941 -0.440 -2.741 2.407
H -0.362 0.543 0.819 -0.435 -3.220 0.653

COCC(=O)N(C)CCCl:

Energy above the relaxed shape: 1.663 eV

22
forces, positions
C -2.724 -2.650 -2.127 2.131 0.093 -2.063
O 1.835 2.389 -2.093 1.365 -1.166 -1.646
C -0.191 3.352 1.115 1.495 -1.281 -0.295
C 6.388 1.743 3.451 0.667 -0.188 0.475
O -2.311 -2.446 -2.948 1.330 0.538 1.377
N -3.267 0.004 -0.911 -0.554 0.051 0.195
C 1.654 4.020 0.185 -1.332 -0.805 -0.793
C -0.423 -3.524 -2.412 -1.211 1.215 0.917
C -0.205 4.677 1.013 -1.570 0.800 2.299
Cl -0.692 -1.014 -0.024 -2.780 -0.393 2.462
H 1.472 -0.160 0.737 3.135 0.040 -1.787
H -0.396 0.990 0.828 1.613 0.939 -1.711
H 0.196 -0.117 0.712 2.039 0.104 -3.169
H -1.473 -3.727 1.028 1.106 -2.161 -0.029
H 0.295 0.357 0.126 2.514 -1.251 0.064
H 0.603 -1.540 -0.402 -0.793 -1.671 -0.968
H -0.098 -0.698 -0.033 -1.389 -0.163 -1.686
H -1.963 -0.633 0.850 -2.278 -0.926 -0.406
H 1.048 1.280 0.485 -0.523 1.996 0.845
H -0.239 0.140 0.523 -2.060 1.433 0.262
H 0.254 -1.777 -0.027 -1.982 1.822 2.677
H 0.238 -0.666 -0.076 -0.699 0.651 2.915

C=C[C@H](OC)O/C=C\[S@@](C)=O:

Energy above the relaxed shape: 0.304 eV

23
forces, positions
C 0.019 -0.013 0.034 -0.946 -1.467 2.677
C -0.029 0.057 0.031 -0.179 -1.523 1.592
C 0.199 0.116 0.580 -0.719 -1.271 0.223
O -0.263 0.724 0.542 -0.312 -2.304 -0.605
C 1.762 -4.344 -2.302 -0.954 -2.170 -1.838
O -0.015 -0.037 0.029 -0.296 0.003 -0.287
C 0.035 0.028 -0.017 1.033 0.115 -0.542
C -0.022 -0.006 0.003 1.555 1.277 -0.936
S 0.007 -0.016 -0.004 0.583 2.733 -1.241
C 0.009 -0.044 0.005 0.325 3.172 0.485
O 0.001 0.007 0.000 1.516 3.734 -1.809
H -0.009 -0.002 -0.007 -0.539 -1.642 3.662
H -0.008 0.003 -0.005 -2.002 -1.247 2.606
H 0.009 -0.010 -0.004 0.877 -1.750 1.663
H 0.025 -0.011 -0.006 -1.807 -1.177 0.241
H -0.832 2.003 1.000 -0.591 -3.145 -2.421
H 0.177 1.172 -0.244 -0.617 -1.366 -2.437
H -1.056 0.330 0.358 -2.009 -2.270 -1.797
H -0.001 -0.003 0.004 1.631 -0.779 -0.430
H -0.001 0.003 0.001 2.605 1.386 -1.164
H -0.010 0.014 0.005 -0.249 4.095 0.494
H 0.008 0.020 -0.002 -0.230 2.367 0.964
H -0.003 0.011 -0.002 1.296 3.318 0.952